## Computed conformers of C[C@@H](NC(=O)c1ccccc1)S(C)(=O)=O (gas phase, atoms numbered as in the SMILES, hydrogens last, from a machine-learned potential, ±0.4 kJ/mol)

| conformer | shape | relative energy (kJ/mol) |
| --- | --- | --- |
| 1 | C1-C2-N3-C4 -142°; C2-N3-C4-O5 5°; N3-C4-C6-C7 -157°; C1-C2-S12-C13 174° | 0.00 |
| 2 | C1-C2-N3-C4 -144°; C2-N3-C4-O5 2°; N3-C4-C6-C7 -20°; C1-C2-S12-C13 176° | 0.14 |
| 3 | C1-C2-N3-C4 52°; C2-N3-C4-O5 -3°; N3-C4-C6-C7 22°; C1-C2-S12-C13 -55° | 13.97 |
| 4 | C1-C2-N3-C4 -70°; C2-N3-C4-O5 10°; N3-C4-C6-C7 162°; C1-C2-S12-C13 -49°; hydrogen bond N3-H···O15 2.22 Å | 16.38 |
| 5 | C1-C2-N3-C4 -148°; C2-N3-C4-O5 -147°; N3-C4-C6-C7 39°; C1-C2-S12-C13 179° | 20.28 |